Computed isomers (gas phase, 298.15 K):

C7H15Br (±1.5 kJ/mol):

isomer: ΔH relative to the lowest isomer listed (kJ/mol)
CCCCCCCBr: 21.1
CC(C)CCCCBr: 15.6
CC(C)[C@@H](C)CCBr: 15.3
C[C@@H](CBr)C(C)(C)C: 10.4
CCCC[C@@H](Br)CC: 8.3
CC(C)C(C)(C)CBr: 8.2
CC(C)C[C@@H](C)CBr: 7.8
CC(C)(C)CCCBr: 7.0
C[C@@H](Br)CC(C)(C)C: 3.8
CC(C)CC[C@@H](C)Br: 3.1
CC(C)CC(C)(C)Br: 1.6
CC[C@@H](Br)C(C)(C)C: 0.0

C5H6N2O4 (±0.9 kJ/mol):

COC(=O)/N=C\C=C/[N+](=O)[O-]: 19.8
COC(=O)/N=C/C=C\[N+](=O)[O-]: 10.7
COC(=O)/N=C\C=C\[N+](=O)[O-]: 8.1
COC(=O)/N=C/C=C/[N+](=O)[O-]: 0.0

C14H17BrN2O3 (±1.3 kJ/mol):

CC(=O)[C@@H]1CCC[C@H](C(=O)O)[C@@H]1Cc1ccnnc1Br: 7.2
CC(=O)[C@@H]1CCC[C@@H](C(=O)O)[C@H]1Cc1ccnnc1Br: 5.5
CC(=O)[C@@H]1CCC[C@H](C(=O)O)[C@H]1Cc1ccnnc1Br: 4.8
CC(=O)[C@@H]1CCC[C@@H](C(=O)O)[C@@H]1Cc1ccnnc1Br: 0.0

C5H9BN2O4 (±0.9 kJ/mol):

CC(=O)N[C@@H]1C(=O)N[C@@H]1B(O)O: 4.3
CC(=O)N[C@@H]1C(=O)N[C@H]1B(O)O: 0.0

C11H16ClP (±2 kJ/mol):

CC(C)C[P@@](C)c1cccc(Cl)c1: 32.0
CP(C)C[C@@H](Cl)Cc1ccccc1: 22.1
Cc1cc(CP(C)C)c(C)cc1Cl: 0.0

C19H30ClNO3 (±4 kJ/mol):

C[C@@H]1C[C@H](C(C)(C)C)OCC[C@@H]1O[C@H](CCO)c1ccc(Cl)cn1: 97.2
O=C(O[C@@]12CCC[C@@H]1[C@@H](Cl)CCO2)[C@H]1CNC[C@@H]2CCCCC[C@@H]21: 0.0

C9H9FN2O2 (±3 kJ/mol):

O=[N+]([O-])c1ccc([C@@H]2C[N@@]2CF)cc1: 489.9
O=C(CCF)O/N=C/c1ccncc1: 289.4
COC(=O)[C@@H]1CNc2ccnc(F)c21: 109.8
CC(=O)NC(=O)c1ncc(C)cc1F: 58.7
NC(=O)c1cccc(C(=O)NCF)c1: 21.2
NC(=O)[C@@H](F)NC(=O)c1ccccc1: 20.1
CC(=O)Nc1ccc(C(N)=O)c(F)c1: 12.6
CC(=O)Nc1cc(F)ccc1C(N)=O: 0.0

C12H14N4O2 (±3 kJ/mol):

CN(c1cnccn1)[C@@H]1CCc2conc2OC1: 326.6
O=C(C[C@@H]1CCCOC1)n1cc2nnccc2n1: 282.3
CC(=O)NCc1ccccc1NCc1conn1: 213.6
O=C(c1ncc(O)c2n[nH]nc12)C1CCCCC1: 179.9
Cc1cc(C)cc(NC(=O)Nc2ncc(O)[nH]2)c1: 0.0